Calculated tautomeric equilibria (gas phase, 298.15 K, from a machine-learned potential, ±0.5 kcal/mol)

| tautomer A | tautomer B | ΔH (A to B) (kcal/mol) | ΔG (A to B) (kcal/mol) |
| --- | --- | --- | --- |
| CC(C)(C)C(O)=CC(O)=CCN | CC(C)(C)C(O)=CC(=O)CCN | -12.9 | -13.1 |
| CC(C)(C)C(=O)C=C(O)CCN | CC(C)(C)C(O)=CC(=O)CCN | -1.0 | -0.5 |
| CC(C)(C)C(=O)CC(O)=CCN | CC(C)(C)C(O)=CC(=O)CCN | -11.6 | -10.9 |
| CC(C)(C)C(=O)CC(=O)CCN | CC(C)(C)C(O)=CC(=O)CCN | -4.1 | -2.9 |
| CC(C)(C)CC(=O)CC(O)=C(F)F | CC(C)(C)CC(=O)C=C(O)C(F)F | -17.2 | -17.2 |
| CC(C)(C)CC(=O)CC(=O)C(F)F | CC(C)(C)CC(=O)C=C(O)C(F)F | -4.0 | -3.4 |
| CC(C)(C)CC(O)=CC(=O)C(F)F | CC(C)(C)CC(=O)C=C(O)C(F)F | 0.3 | 0.4 |
| CC(C)(C)CC(O)=CC(O)=C(F)F | CC(C)(C)CC(=O)C=C(O)C(F)F | -23.1 | -22.6 |
| CC(C)C(=O)C=C(O)CC(C)(C)C | CC(C)C(O)=CC(=O)CC(C)(C)C | 0.1 | 0.1 |
| CC(C)=C(O)C=C(O)CC(C)(C)C | CC(C)C(O)=CC(=O)CC(C)(C)C | -18.2 | -16.9 |
| CC(C)=C(O)CC(=O)CC(C)(C)C | CC(C)C(O)=CC(=O)CC(C)(C)C | -12.0 | -11.5 |
| CC(C)=C(O)CC(O)=CC(C)(C)C | CC(C)C(O)=CC(=O)CC(C)(C)C | -24.3 | -23.3 |
| CC(C)=C(O)C=C(O)CC1CO1 | CC(C)C(O)=CC(=O)CC1CO1 | -17.1 | -16.3 |
| CC(C)C(=O)CC(=O)CC1CO1 | CC(C)C(O)=CC(=O)CC1CO1 | -3.5 | -2.5 |
| CC(C)=C(O)CC(O)=CC1CO1 | CC(C)C(O)=CC(=O)CC1CO1 | -19.8 | -18.9 |
| CC(C)=C(O)CC(=O)CC1CO1 | CC(C)C(O)=CC(=O)CC1CO1 | -10.7 | -10.1 |
| C=C(C)CC(O)=CC(=O)C(O)O | CC(C)CC(=O)C=C(O)C(=O)O | -23.4 | -22.9 |
| CC(C)CC(=O)CC(=O)C(=O)O | CC(C)CC(=O)C=C(O)C(=O)O | -3.2 | -2.5 |
| C=C(C)CC(=O)CC(O)=C(O)O | CC(C)CC(=O)C=C(O)C(=O)O | -33.5 | -32.2 |
| CC(C)=CC(O)=CC(=O)C(O)O | CC(C)CC(=O)C=C(O)C(=O)O | -20.2 | -19.2 |
| C=C(C)C=C(O)CC(O)=C(N)O | CC(C)CC(=O)C=C(O)C(N)=O | -43.7 | -43.4 |
| C=C(C)C=C(O)CC(O)C(N)=O | CC(C)CC(=O)C=C(O)C(N)=O | -19.8 | -20.0 |
| CC(C)CC(O)=CC(=O)C(=N)O | CC(C)CC(=O)C=C(O)C(N)=O | -10.3 | -11.3 |
| CC(C)C=C(O)C=C(O)C(N)=O | CC(C)CC(=O)C=C(O)C(N)=O | -15.2 | -14.6 |